# Reaction enthalpies from bond strengths (computed, gas phase, 298.15 K, bond dissociation enthalpies in kcal/mol, ±0.6 kcal/mol)

CSC1NC(=O)C1c1ccncc1 + Cl -> Clc1ccncc1 + CSC1CC(=O)N1
Broken: C-C in CSC1NC(=O)C1c1ccncc1 102.7, Cl-H in Cl 103.0
Formed: C-Cl in Clc1ccncc1 96.0, C-H in CSC1CC(=O)N1 100.4
ΔH = 205.7 - 196.4 = 9.3 kcal/mol

Cc1ccc(C2CC(=O)N2)cc1 + OO -> O=C1CC(O)N1 + Cc1ccc(O)cc1
Broken: C-C in Cc1ccc(C2CC(=O)N2)cc1 102.9, O-O in OO 50.1
Formed: C-O in O=C1CC(O)N1 99.0, C-O in Cc1ccc(O)cc1 111.2
ΔH = 153.0 - 210.2 = -57.2 kcal/mol